# Electron affinities of radicals (computed, isolated molecules, 298.15 K, ±1.9 kJ/mol)

radical: anion | electron affinity (kJ/mol)
- O=C([CH]C1CC1)OO: O=C([CH-]C1CC1)OO | 192
- [O]OC(=O)CC1CC1: O=C(CC1CC1)O[O-] | 235